**Bonds broken and formed, computed (isolated molecules, 298.15 K, bond dissociation enthalpies in kJ/mol, ±3 kJ/mol)**

O=C(O)c1ccc(Cc2ccccc2)s1 + C (methane) → CCc1ccccc1 (ethylbenzene) + O=C(O)c1cccs1 (2-carboxythiophene); broken C-C in O=C(O)c1ccc(Cc2ccccc2)s1 400.8, C-H in C (methane) 438.0; formed C-C in CCc1ccccc1 (ethylbenzene) 324.2, C-H in O=C(O)c1cccs1 (2-carboxythiophene) 491.5; ΔH 838.8 - 815.7 = 23.1 kJ/mol